Computed conformers (isolated molecules, atoms numbered as in the SMILES, hydrogens last, machine-learned potential, ±0.1 kcal/mol):

**C=C[C@@H](OC/C=C/[C@@H]1CO1)SC**

conformer  shape                                                                                      ΔE (kcal/mol)
1          C1-C2-C3-O4 -5°; C2-C3-O4-C5 -164°; C3-O4-C5-C6 81°; O4-C5-C6-C7 121°; C6-C7-C8-C9 70°     0.00
2          C1-C2-C3-O4 -12°; C2-C3-O4-C5 -85°; C3-O4-C5-C6 -76°; O4-C5-C6-C7 123°; C6-C7-C8-C9 -153°  0.30
3          C1-C2-C3-O4 -14°; C2-C3-O4-C5 -81°; C3-O4-C5-C6 177°; O4-C5-C6-C7 -1°; C6-C7-C8-C9 72°     0.73
4          C1-C2-C3-O4 122°; C2-C3-O4-C5 -77°; C3-O4-C5-C6 177°; O4-C5-C6-C7 -3°; C6-C7-C8-C9 70°     1.07
5          C1-C2-C3-O4 133°; C2-C3-O4-C5 -165°; C3-O4-C5-C6 177°; O4-C5-C6-C7 122°; C6-C7-C8-C9 68°   1.43

**C=C[C@@H](OC/C=C\[C@@H]1CO1)SC**

conformer  shape                                                                                        ΔE (kcal/mol)
1          C1-C2-C3-O4 -5°; C2-C3-O4-C5 -164°; C3-O4-C5-C6 -170°; O4-C5-C6-C7 92°; C6-C7-C8-C9 -150°    0.00
2          C1-C2-C3-O4 -148°; C2-C3-O4-C5 -166°; C3-O4-C5-C6 69°; O4-C5-C6-C7 -116°; C6-C7-C8-C9 -147°  0.50
3          C1-C2-C3-O4 -13°; C2-C3-O4-C5 -80°; C3-O4-C5-C6 -73°; O4-C5-C6-C7 108°; C6-C7-C8-C9 -149°    2.18
4          C1-C2-C3-O4 134°; C2-C3-O4-C5 -160°; C3-O4-C5-C6 84°; O4-C5-C6-C7 -123°; C6-C7-C8-C9 120°    2.99
5          C1-C2-C3-O4 -138°; C2-C3-O4-C5 58°; C3-O4-C5-C6 171°; O4-C5-C6-C7 155°; C6-C7-C8-C9 87°      3.72

**C=C[C@@H](OC/C=C\[C@H]1CO1)SC**

conformer  shape                                                                                       ΔE (kcal/mol)
1          C1-C2-C3-O4 -1°; C2-C3-O4-C5 -163°; C3-O4-C5-C6 -172°; O4-C5-C6-C7 13°; C6-C7-C8-C9 150°    0.00
2          C1-C2-C3-O4 -4°; C2-C3-O4-C5 -164°; C3-O4-C5-C6 -177°; O4-C5-C6-C7 -157°; C6-C7-C8-C9 -84°  0.50
3          C1-C2-C3-O4 -4°; C2-C3-O4-C5 -164°; C3-O4-C5-C6 84°; O4-C5-C6-C7 136°; C6-C7-C8-C9 147°     0.80
4          C1-C2-C3-O4 117°; C2-C3-O4-C5 -89°; C3-O4-C5-C6 -85°; O4-C5-C6-C7 124°; C6-C7-C8-C9 -98°    2.47
5          C1-C2-C3-O4 112°; C2-C3-O4-C5 52°; C3-O4-C5-C6 162°; O4-C5-C6-C7 -130°; C6-C7-C8-C9 64°     3.00

**CCO[C@@H]1C[C@@H]2CCC[C@@H]2[C@@H]1C**

conformer  shape                                ΔE (kcal/mol)
1          C1-C2-O3-C4 -179°; C2-O3-C4-C5 -79°  0.00
2          C1-C2-O3-C4 -85°; C2-O3-C4-C5 -86°   1.31
3          C1-C2-O3-C4 70°; C2-O3-C4-C5 -107°   1.95
4          C1-C2-O3-C4 176°; C2-O3-C4-C5 -171°  2.14

**CCO[C@@H]1C[C@@H]2CCC[C@H]2[C@@H]1C**

conformer  shape                                 ΔE (kcal/mol)
1          C1-C2-O3-C4 -178°; C2-O3-C4-C5 -72°   0.00
2          C1-C2-O3-C4 -180°; C2-O3-C4-C5 -72°   0.01
3          C1-C2-O3-C4 -175°; C2-O3-C4-C5 -147°  1.01
4          C1-C2-O3-C4 70°; C2-O3-C4-C5 -97°     1.85
5          C1-C2-O3-C4 83°; C2-O3-C4-C5 -144°    1.85

**CC(C)(C)N1CC[C@@H](C(N)=O)CC1=O**

conformer  shape                                                    ΔE (kcal/mol)
1          C1-C2-N5-C6 27°; C7-C8-C9-N10 122°; C8-C9-N10-H29 -179°  0.00
2          C1-C2-N5-C6 99°; C7-C8-C9-N10 -132°; C8-C9-N10-H29 -6°   1.05
3          C1-C2-N5-C6 22°; C7-C8-C9-N10 -91°; C8-C9-N10-H29 -177°  1.48